**Conformers, computed (isolated molecules, atoms numbered as in the SMILES, hydrogens last, machine-learned potential, ±0.004 eV)**

CS[C@]1([C@@H](N)C#N)CCC[C@H](C(C)(C)CNO)C[C@@H]1CO

conformer: shape | ΔE (eV)
- 1: C1-S2-C3-C4 90°; S2-C3-C4-N5 170°; C3-C4-N5-H26 -77°; C10-C11-C12-C13 66°; C11-C12-C15-N16 -176° | 0.000
- 2: C1-S2-C3-C4 -89°; S2-C3-C4-N5 -62°; C3-C4-N5-H26 -67°; C10-C11-C12-C13 69°; C11-C12-C15-N16 -67° | 0.005
- 3: C1-S2-C3-C4 59°; S2-C3-C4-N5 45°; C3-C4-N5-H26 -90°; C10-C11-C12-C13 66°; C11-C12-C15-N16 -178°; hydrogen bond N5-H···O21 2.05 Å | 0.029
- 4: C1-S2-C3-C4 86°; S2-C3-C4-N5 173°; C3-C4-N5-H26 161°; C10-C11-C12-C13 -173°; C11-C12-C15-N16 177° | 0.063
- 5: C1-S2-C3-C4 -87°; S2-C3-C4-N5 -64°; C3-C4-N5-H26 -65°; C10-C11-C12-C13 -54°; C11-C12-C15-N16 -53° | 0.091

CS[C@]1(C)C[C@H](CC(=O)N[C@H]2CCCc3cnccc32)[C@H](O)CN1

- 1: C1-S2-C3-C4 60°; C5-C6-C7-C8 145°; C6-C7-C8-O9 29°; C7-C8-N10-C11 -172°; C8-N10-C11-C12 90°; S2 on C3 axial; C4 on C3 equatorial; C7 on C6 axial; O22 on C21 equatorial; hydrogen bond O22-H···O9 1.86 Å | 0.000
- 2: C1-S2-C3-C4 -56°; C5-C6-C7-C8 180°; C6-C7-C8-O9 -46°; C7-C8-N10-C11 -174°; C8-N10-C11-C12 -69°; S2 on C3 equatorial; C4 on C3 axial; C7 on C6 equatorial; O22 on C21 axial | 0.034
- 3: C1-S2-C3-C4 -56°; C5-C6-C7-C8 171°; C6-C7-C8-O9 -37°; C7-C8-N10-C11 180°; C8-N10-C11-C12 138°; S2 on C3 equatorial; C4 on C3 axial; C7 on C6 equatorial; O22 on C21 axial | 0.052
- 4: C1-S2-C3-C4 50°; C5-C6-C7-C8 -176°; C6-C7-C8-O9 -65°; C7-C8-N10-C11 -172°; C8-N10-C11-C12 -62°; S2 on C3 equatorial; C4 on C3 axial; C7 on C6 equatorial; O22 on C21 axial | 0.070
- 5: C1-S2-C3-C4 -173°; C5-C6-C7-C8 -70°; C6-C7-C8-O9 40°; C7-C8-N10-C11 180°; C8-N10-C11-C12 126°; S2 on C3 equatorial; C4 on C3 axial; C7 on C6 equatorial; O22 on C21 axial; hydrogen bond O22-H···O9 1.95 Å | 0.116

CS[C@]1(C)C[C@H](CC(=O)N[C@@H]2CCCc3cnccc32)[C@H](O)CN1

- 1: C1-S2-C3-C4 -61°; C5-C6-C7-C8 -177°; C6-C7-C8-O9 -70°; C7-C8-N10-C11 -173°; C8-N10-C11-C12 -88°; S2 on C3 equatorial; C4 on C3 axial; C7 on C6 equatorial; O22 on C21 axial; hydrogen bond O22-H···N24 2.26 Å | 0.000
- 2: C1-S2-C3-C4 49°; C5-C6-C7-C8 61°; C6-C7-C8-O9 42°; C7-C8-N10-C11 -179°; C8-N10-C11-C12 -136°; S2 on C3 equatorial; C4 on C3 axial; C7 on C6 equatorial; O22 on C21 axial; hydrogen bond O22-H···N24 2.26 Å | 0.063
- 3: C1-S2-C3-C4 50°; C5-C6-C7-C8 64°; C6-C7-C8-O9 33°; C7-C8-N10-C11 -176°; C8-N10-C11-C12 -137°; S2 on C3 equatorial; C4 on C3 axial; C7 on C6 equatorial; O22 on C21 axial; hydrogen bond O22-H···N24 2.26 Å | 0.064
- 4: C1-S2-C3-C4 -58°; C5-C6-C7-C8 -174°; C6-C7-C8-O9 -61°; C7-C8-N10-C11 -180°; C8-N10-C11-C12 -82°; S2 on C3 equatorial; C4 on C3 axial; C7 on C6 equatorial; O22 on C21 axial | 0.084
- 5: C1-S2-C3-C4 -55°; C5-C6-C7-C8 -177°; C6-C7-C8-O9 -86°; C7-C8-N10-C11 -171°; C8-N10-C11-C12 -84°; S2 on C3 equatorial; C4 on C3 axial; C7 on C6 equatorial; O22 on C21 axial; hydrogen bond N10-H···O22 2.24 Å; hydrogen bond O22-H···N24 2.28 Å | 0.191

CS[C@]1(C)C[C@@H](CC(=O)N[C@H]2CCCc3cnccc32)[C@H](O)CN1

- 1: C1-S2-C3-C4 -63°; C5-C6-C7-C8 73°; C6-C7-C8-O9 -75°; C7-C8-N10-C11 -174°; C8-N10-C11-C12 -68°; S2 on C3 axial; C4 on C3 equatorial; C7 on C6 equatorial; O22 on C21 equatorial | 0.000
- 2: C1-S2-C3-C4 79°; C5-C6-C7-C8 -168°; C6-C7-C8-O9 36°; C7-C8-N10-C11 177°; C8-N10-C11-C12 118°; S2 on C3 axial; C4 on C3 equatorial; C7 on C6 equatorial; O22 on C21 equatorial; hydrogen bond O22-H···O9 2.21 Å | 0.005
- 3: C1-S2-C3-C4 77°; C5-C6-C7-C8 -175°; C6-C7-C8-O9 -92°; C7-C8-N10-C11 -167°; C8-N10-C11-C12 84°; S2 on C3 axial; C4 on C3 equatorial; C7 on C6 equatorial; O22 on C21 equatorial; hydrogen bond O22-H···O9 1.94 Å | 0.042
- 4: C1-S2-C3-C4 -63°; C5-C6-C7-C8 -174°; C6-C7-C8-O9 6°; C7-C8-N10-C11 -174°; C8-N10-C11-C12 86°; hydrogen bond O22-H···O9 1.86 Å | 0.126
- 5: C1-S2-C3-C4 73°; C5-C6-C7-C8 -62°; C6-C7-C8-O9 -26°; C7-C8-N10-C11 178°; C8-N10-C11-C12 101° | 0.204

CS[C@]1(C)C[C@](O)(F)C[C@](C=O)(C(F)F)[C@@H]1C

- 1: C1-S2-C3-C4 78°; C5-C6-O7-H26 175°; C9-C10-C11-O12 51°; C9-C10-C13-F14 174°; S2 on C3 axial; C4 on C3 equatorial; O7 on C6 equatorial; F8 on C6 axial; C11 on C10 equatorial; C13 on C10 axial; C17 on C16 equatorial | 0.000
- 2: C1-S2-C3-C4 50°; C5-C6-O7-H26 150°; C9-C10-C11-O12 -11°; C9-C10-C13-F14 -177°; S2 on C3 equatorial; C4 on C3 axial; O7 on C6 axial; F8 on C6 equatorial; C11 on C10 axial; C13 on C10 equatorial; C17 on C16 axial; hydrogen bond O7-H···O12 2.18 Å | 0.014
- 3: C1-S2-C3-C4 151°; C5-C6-O7-H26 150°; C9-C10-C11-O12 -11°; C9-C10-C13-F14 -177°; S2 on C3 equatorial; C4 on C3 axial; O7 on C6 axial; F8 on C6 equatorial; C11 on C10 axial; C13 on C10 equatorial; C17 on C16 axial; hydrogen bond O7-H···O12 2.16 Å | 0.043
- 4: C1-S2-C3-C4 50°; C5-C6-O7-H26 158°; C9-C10-C11-O12 -23°; C9-C10-C13-F14 -52°; S2 on C3 equatorial; C4 on C3 axial; O7 on C6 axial; F8 on C6 equatorial; C11 on C10 axial; C13 on C10 equatorial; C17 on C16 axial | 0.076
- 5: C1-S2-C3-C4 -62°; C5-C6-O7-H26 -46°; C9-C10-C11-O12 160°; C9-C10-C13-F14 67°; S2 on C3 equatorial; C4 on C3 axial; O7 on C6 axial; F8 on C6 equatorial; C11 on C10 axial; C13 on C10 equatorial; C17 on C16 axial | 0.081

CS[C@]1(C)C[C@H]2[C@@H](C(=O)Oc3cccc4[nH]ncc34)[C@H](C)C[C@@H]2O1

- 1: C1-S2-C3-C4 -69°; C6-C7-C8-O9 102°; C7-C8-O10-C11 175°; C8-O10-C11-C12 129° | 0.000
- 2: C1-S2-C3-C4 -68°; C6-C7-C8-O9 20°; C7-C8-O10-C11 -174°; C8-O10-C11-C12 -119° | 0.021
- 3: C1-S2-C3-C4 -70°; C6-C7-C8-O9 89°; C7-C8-O10-C11 176°; C8-O10-C11-C12 -66° | 0.025
- 4: C1-S2-C3-C4 -69°; C6-C7-C8-O9 95°; C7-C8-O10-C11 176°; C8-O10-C11-C12 -39° | 0.026
- 5: C1-S2-C3-C4 -69°; C6-C7-C8-O9 19°; C7-C8-O10-C11 -174°; C8-O10-C11-C12 -63° | 0.032